# Molecules in contact (computed, gas phase, best geometry found, against the relaxed molecules far apart, machine-learned potential, ±0.1 kcal/mol)

pair: interaction energy (kcal/mol)
N with c1ccsc1: -2.7
CC=O with CP: -3.3
C/N=C(/C)Br with C#C: -3.5
CSSCS with Nc1ccccc1: -6.9